Reaction thermochemistry, calculated (isolated molecules, 298.15 K, machine-learned potential, ±0.8 kcal/mol)

reaction,ΔH (kcal/mol),ΔG (kcal/mol),log10 K
COC(=O)CC=NCc1ccccc1 + ClCl -> COC(=O)C(Cl)C=NCc1ccccc1 + Cl,-24.4,-23.9,17.5
COC(=O)CC=NCc1ccccc1 + ClCl -> COC(=O)CC=NCc1ccccc1Cl + Cl,-29.6,-28.8,21.1
COC(=O)CC=NCc1ccccc1 + O[N+](=O)[O-] -> COC(=O)CC=NCc1ccc([N+](=O)[O-])cc1 + O,-30.8,-29.4,21.6
COC(=O)CC=NCc1ccccc1 + ClCl -> COC(=O)CC=NCc1ccc(Cl)cc1 + Cl,-29.3,-28.9,21.2
COC(=O)CC=NCc1ccccc1 + ClCl -> O=C(CC=NCc1ccccc1)OCCl + Cl,-27.9,-27.1,19.9
COC(=O)CC=NCc1ccccc1 + [H][H] -> COC(=O)CCNCc1ccccc1,-22.4,-13.6,9.9
COC(=O)CC=NCc1ccccc1 + C -> C=NCc1ccccc1 + CCC(=O)OC,7.2,4.2,-3.1
COC(=O)CC=NCc1ccccc1 + O -> CO + O=C(O)CC=NCc1ccccc1,4.2,3.2,-2.3